Computed geometry and vibrations (gas phase, Å, at the energy minimum)

**CO[C@H]1C[C@H](NN)CC[C@@](N)(CNP(C)C)N1, C10H26N5OP**

Vibrational wavenumbers, cm⁻¹: 33, 40, 47, 72, 99, 116, 132, 136, 156, 178, 196, 208, 216, 238, 252, 256, 267, 287, 294, 304, 321, 330, 336, 360, 380, 438, 445, 475, 493, 533, 575, 627, 679, 705, 717, 726, 732, 773, 824, 826, 828, 839, 872, 877, 900, 920, 925, 943, 952, 961, 972, 980, 1031, 1048, 1072, 1099, 1118, 1124, 1144, 1155, 1178, 1191, 1198, 1214, 1224, 1228, 1247, 1264, 1285, 1302, 1310, 1326, 1342, 1353, 1358, 1374, 1382, 1393, 1409, 1413, 1420, 1435, 1462, 1464, 1473, 1479, 1480, 1482, 1495, 1499, 1500, 1509, 1519, 1523, 1540, 1632, 1682, 2950, 2960, 2996, 3001, 3016, 3022, 3027, 3047, 3051, 3071, 3074, 3097, 3104, 3104, 3109, 3117, 3119, 3131, 3140, 3424, 3482, 3492, 3518, 3525, 3566, 3576
Zero-point energy: 241.4 kcal/mol
Entropy at 298.15 K (vibrations below 60 cm^-1 counted as 60): 601.8 J/(mol K)
Rotational constants (GHz): 0.808, 0.214, 0.198

43
CO[C@H]1C[C@H](NN)CC[C@@](N)(CNP(C)C)N1
C 1.8596 -0.6324 -4.3226
H 2.3744 0.3306 -4.3375
H -2.5557 -0.9372 2.3715
N -0.6583 1.3137 -0.3572
H -0.4687 1.3323 -1.3518
H 2.1708 -0.5070 0.2372
H -1.9987 -2.1812 -1.7258
H -2.1950 1.9495 1.5703
C 0.4080 0.7420 1.8242
N 1.4686 -0.0873 -1.7347
P 1.9616 -1.4190 -2.6746
C 0.5774 0.9336 0.3131
H -2.6081 1.1272 -0.8127
H 0.5952 -1.1763 -0.2020
H -3.5405 0.8580 1.2671
H 2.3252 1.9668 0.5965
H 4.2225 -0.4435 -2.7345
H 1.0260 2.9125 0.2963
H -3.0770 1.1573 3.6382
H -0.9754 -0.7921 -2.1330
N -2.2386 -0.1678 4.8156
C 3.7948 -1.4209 -2.5010
C -1.9189 0.6648 -0.0971
H 0.8163 -0.4820 -4.5942
C -1.9166 -1.0994 -1.6718
H -2.5792 -1.0901 4.5530
C -0.4904 -0.4037 2.2814
H -0.4062 -1.2515 1.6047
C 1.2406 -0.3070 -0.3150
H 1.4162 0.5836 2.2151
C -1.9593 -0.0148 2.4047
H 0.0556 1.6815 2.2566
H 2.3197 -1.2860 -5.0638
H -2.7508 -0.6484 -2.2194
H -1.2970 -0.2853 5.1617
O -1.9683 -0.7451 -0.3039
H -0.1551 -0.7549 3.2593
N 1.4892 2.0525 0.0295
H 1.9802 0.7780 -1.8737
H 4.2285 -2.1665 -3.1685
H 4.0630 -1.6916 -1.4799
C -2.4516 0.9234 1.3043
N -2.1841 0.6836 3.6743

**CO[C@H]1C[C@@H](NN)CC[C@@](N)(CNP(C)C)N1, C10H26N5OP**

Vibrational wavenumbers, cm⁻¹: 26, 39, 53, 75, 94, 111, 130, 136, 153, 172, 180, 200, 208, 220, 243, 262, 268, 288, 297, 312, 324, 329, 351, 380, 388, 395, 430, 469, 530, 545, 563, 571, 589, 609, 681, 711, 761, 778, 812, 822, 834, 853, 864, 871, 901, 917, 930, 937, 959, 965, 1000, 1012, 1034, 1072, 1077, 1107, 1128, 1139, 1146, 1153, 1163, 1169, 1181, 1186, 1223, 1236, 1255, 1276, 1298, 1300, 1311, 1316, 1325, 1342, 1346, 1369, 1373, 1386, 1389, 1398, 1420, 1447, 1463, 1466, 1472, 1476, 1480, 1481, 1490, 1494, 1498, 1502, 1511, 1521, 1523, 1656, 1682, 2956, 3003, 3010, 3011, 3018, 3021, 3023, 3026, 3027, 3064, 3064, 3073, 3082, 3108, 3109, 3110, 3120, 3130, 3143, 3448, 3479, 3512, 3513, 3567, 3569, 3574
Zero-point energy: 241.0 kcal/mol
Entropy at 298.15 K (vibrations below 60 cm^-1 counted as 60): 607.3 J/(mol K)
Rotational constants (GHz): 0.596, 0.214, 0.180

43
CO[C@H]1C[C@@H](NN)CC[C@@](N)(CNP(C)C)N1
N -1.5708 0.3833 -1.9652
H 4.1134 0.6922 2.4800
H -0.6433 2.0427 -1.1170
O -0.7997 -3.0414 1.3192
C -0.5097 0.9607 -1.1627
N -1.8311 0.6780 0.9252
C 1.9152 0.3935 1.0346
C 0.5508 1.0789 1.1108
N -0.4297 -1.0345 0.1532
H 0.6378 2.1239 0.8019
H -1.6184 -0.6195 -1.8612
H -3.5881 2.5117 -2.5425
H -1.8871 1.6547 1.1877
H -0.6543 1.9279 -5.2407
C -0.4354 1.4589 -4.2810
P -2.0214 0.9367 -3.5075
H 0.1877 0.5850 -4.4699
C 1.2672 -2.0119 1.6691
C 2.0756 -0.7688 2.0238
C -0.2040 -1.7662 1.3856
N 4.3589 -0.2569 2.7439
H 0.3002 -1.2650 -0.5105
H -2.5708 -4.0021 1.2318
H 3.8413 -1.4908 1.2970
C -2.6616 2.6064 -3.1061
H 2.6807 1.1418 1.2502
H 0.1217 2.1700 -3.6688
H 1.7508 -0.4131 3.0079
H -2.8799 3.1278 -4.0386
H -0.6751 -1.1871 2.1874
H 0.4892 0.7748 -1.5843
H -2.5574 -2.4237 0.4077
H 2.1203 0.0378 0.0194
H 0.2220 1.0905 2.1533
C -0.5574 0.4151 0.2717
H 1.3591 -2.7262 2.4853
H -2.6024 -2.4961 2.1808
H -2.5762 0.5011 0.2600
H 1.7014 -2.4878 0.7819
C -2.2114 -2.9785 1.2805
N 3.4605 -1.2112 2.1922
H -1.9534 3.2092 -2.5355
H 4.2851 -0.3217 3.7495

**CO[C@H]1C[C@@H](NN)c2ocnc2N1, C7H12N4O2**

Vibrational wavenumbers, cm⁻¹: 73, 85, 90, 127, 180, 196, 240, 280, 293, 311, 336, 368, 430, 446, 545, 571, 607, 628, 701, 758, 764, 807, 831, 837, 915, 940, 952, 968, 987, 1029, 1098, 1124, 1146, 1156, 1169, 1183, 1189, 1222, 1232, 1257, 1293, 1315, 1319, 1332, 1371, 1373, 1391, 1430, 1473, 1485, 1495, 1505, 1510, 1524, 1545, 1671, 1713, 3002, 3031, 3033, 3072, 3104, 3134, 3147, 3284, 3466, 3484, 3553, 3593
Zero-point energy: 131.1 kcal/mol
Entropy at 298.15 K (vibrations below 60 cm^-1 counted as 60): 445.1 J/(mol K)
Rotational constants (GHz): 1.161, 0.694, 0.495

25
CO[C@H]1C[C@@H](NN)c2ocnc2N1
H 2.3155 0.2312 0.3311
H 0.6783 -0.1593 2.1734
C 0.3964 0.0462 -1.5816
N -1.1807 -1.9445 1.0491
H 1.6097 1.6392 -1.4756
O 1.7722 1.9757 1.0853
O -0.4798 -1.9410 -1.9241
N -2.3231 -1.1979 0.6273
H -2.6671 -1.5249 -0.2688
C 0.0457 -1.3682 0.4981
N 0.1799 -0.0623 -2.9447
C 0.0156 -1.0888 -0.9607
C -0.3334 -1.2420 -3.0710
C 0.3363 -0.0102 1.1505
H 0.0754 3.0393 0.5298
N 0.9022 1.1638 -0.9320
H 0.8327 -2.0866 0.7433
H 1.1761 3.7962 1.7037
H -1.2489 -2.9048 0.7327
H -3.0463 -1.3359 1.3172
H -0.6522 -1.7245 -3.9769
C 1.3895 0.8130 0.4050
H -0.6057 0.5364 1.1695
C 0.7096 2.8647 1.3984
H 0.1021 2.4850 2.2212